# Conformers (calculated, gas phase, atoms numbered as in the SMILES, hydrogens last, from a machine-learned potential, ±0.1 kcal/mol)

## O=C(Nc1conn1)Nc1cccc2c1NCC2

| conformer | shape | energy above the lowest (kcal/mol) |
| --- | --- | --- |
| 1 | O1-C2-N3-C4 -2°; C2-N3-C4-C5 6°; O1-C2-N9-C10 -149°; C2-N9-C10-C11 116° | 0.00 |
| 2 | O1-C2-N3-C4 1°; C2-N3-C4-C5 1°; O1-C2-N9-C10 176°; C2-N9-C10-C11 73° | 0.36 |
| 3 | O1-C2-N3-C4 -3°; C2-N3-C4-C5 5°; O1-C2-N9-C10 -5°; C2-N9-C10-C11 -134°; hydrogen bond N16-H···O1 2.01 Å | 0.38 |
| 4 | O1-C2-N3-C4 180°; C2-N3-C4-C5 175°; O1-C2-N9-C10 -5°; C2-N9-C10-C11 -136°; hydrogen bond N9-H···N8 1.98 Å; hydrogen bond N16-H···O1 1.97 Å | 1.94 |
| 5 | O1-C2-N3-C4 0°; C2-N3-C4-C5 1°; O1-C2-N9-C10 -6°; C2-N9-C10-C11 -6° | 2.47 |

## ON[C@@]1(OC(F)(F)F)CCO[C@@H](O)C1

| conformer | shape | energy above the lowest (kcal/mol) |
| --- | --- | --- |
| 1 | H15-O1-N2-C3 -125°; O1-N2-C3-O4 -55°; N2-C3-O4-C5 -77°; C3-O4-C5-F6 45°; O11-C12-O13-H22 85°; N2 on C3 axial; O4 on C3 equatorial; O13 on C12 axial | 0.00 |
| 2 | H15-O1-N2-C3 102°; O1-N2-C3-O4 68°; N2-C3-O4-C5 78°; C3-O4-C5-F6 75°; O11-C12-O13-H22 -58°; N2 on C3 axial; O4 on C3 equatorial; O13 on C12 axial; hydrogen bond O1-H···O13 2.24 Å | 0.13 |
| 3 | H15-O1-N2-C3 122°; O1-N2-C3-O4 51°; N2-C3-O4-C5 71°; C3-O4-C5-F6 -41°; O11-C12-O13-H22 -58°; N2 on C3 equatorial; O4 on C3 axial; O13 on C12 equatorial | 1.53 |
| 4 | H15-O1-N2-C3 -125°; O1-N2-C3-O4 -60°; N2-C3-O4-C5 -152°; C3-O4-C5-F6 72°; O11-C12-O13-H22 86°; N2 on C3 axial; O4 on C3 equatorial; O13 on C12 axial | 1.57 |
| 5 | H15-O1-N2-C3 109°; O1-N2-C3-O4 -76°; N2-C3-O4-C5 -149°; C3-O4-C5-F6 -50°; O11-C12-O13-H22 -56°; N2 on C3 axial; O4 on C3 equatorial; O13 on C12 axial; hydrogen bond N2-H···O13 2.05 Å | 1.78 |

## O=S(=O)(CS)NCCO

| conformer | shape | energy above the lowest (kcal/mol) |
| --- | --- | --- |
| 1 | O1-S2-C4-S5 176°; S2-C4-S5-H12 49°; O1-S2-N6-C7 -36°; S2-N6-C7-C8 -117°; N6-C7-C8-O9 61° | 0.00 |
| 2 | O1-S2-C4-S5 -175°; S2-C4-S5-H12 -65°; O1-S2-N6-C7 -141°; S2-N6-C7-C8 86°; N6-C7-C8-O9 59° | 0.05 |
| 3 | O1-S2-C4-S5 177°; S2-C4-S5-H12 63°; O1-S2-N6-C7 -6°; S2-N6-C7-C8 -86°; N6-C7-C8-O9 59°; hydrogen bond O9-H···O1 2.29 Å | 0.14 |
| 4 | O1-S2-C4-S5 -178°; S2-C4-S5-H12 -61°; O1-S2-N6-C7 10°; S2-N6-C7-C8 -91°; N6-C7-C8-O9 53°; hydrogen bond O9-H···O1 2.07 Å | 1.44 |
| 5 | O1-S2-C4-S5 178°; S2-C4-S5-H12 60°; O1-S2-N6-C7 -6°; S2-N6-C7-C8 -172°; N6-C7-C8-O9 -60° | 1.70 |

## CSCC(=O)Nc1cccc(C=O)c1

| conformer | shape | energy above the lowest (kcal/mol) |
| --- | --- | --- |
| 1 | C1-S2-C3-C4 -68°; S2-C3-C4-O5 155°; C3-C4-N6-C7 -179°; C4-N6-C7-C8 3°; C10-C11-C12-O13 -180° | 0.00 |
| 2 | C1-S2-C3-C4 -68°; S2-C3-C4-O5 154°; C3-C4-N6-C7 -179°; C4-N6-C7-C8 0°; C10-C11-C12-O13 -1° | 0.62 |
| 3 | C1-S2-C3-C4 -67°; S2-C3-C4-O5 153°; C3-C4-N6-C7 -178°; C4-N6-C7-C8 -180°; C10-C11-C12-O13 -180° | 1.25 |
| 4 | C1-S2-C3-C4 -159°; S2-C3-C4-O5 -149°; C3-C4-N6-C7 178°; C4-N6-C7-C8 179°; C10-C11-C12-O13 0° | 2.90 |

## NN[C@@H](C(=O)O)C1CC1

| conformer | shape | energy above the lowest (kcal/mol) |
| --- | --- | --- |
| 1 | H10-N1-N2-C3 155°; N1-N2-C3-C4 56°; N2-C3-C4-O5 26°; C3-C4-O6-H14 -178°; N2-C3-C7-C8 81° | 0.00 |
| 2 | H10-N1-N2-C3 160°; N1-N2-C3-C4 -70°; N2-C3-C4-O5 -141°; C3-C4-O6-H14 -5°; N2-C3-C7-C8 79° | 1.69 |
| 3 | H10-N1-N2-C3 -160°; N1-N2-C3-C4 72°; N2-C3-C4-O5 138°; C3-C4-O6-H14 5°; N2-C3-C7-C8 150° | 1.74 |
| 4 | H10-N1-N2-C3 -158°; N1-N2-C3-C4 -179°; N2-C3-C4-O5 42°; C3-C4-O6-H14 -177°; N2-C3-C7-C8 158° | 2.61 |
| 5 | H10-N1-N2-C3 -154°; N1-N2-C3-C4 -177°; N2-C3-C4-O5 42°; C3-C4-O6-H14 -178°; N2-C3-C7-C8 -70° | 3.14 |

## acetoxycyclopropane, CC(=O)OC1CC1

| conformer | shape | energy above the lowest (kcal/mol) |
| --- | --- | --- |
| 1 | C1-C2-O4-C5 179°; C2-O4-C5-C6 -162° | 0.00 |
| 2 | C1-C2-O4-C5 -180°; C2-O4-C5-C6 -38° | 3.24 |
| 3 | C1-C2-O4-C5 -4°; C2-O4-C5-C6 -84° | 5.40 |